## Bonds broken and formed (calculated, isolated molecules, 298.15 K, bond dissociation enthalpies in kJ/mol, ±2 kJ/mol)

NCCc1ccccc1 + Cl → NCCl + Cc1ccccc1; broken C-C in NCCc1ccccc1 296.9, Cl-H in Cl 431.1; formed C-Cl in NCCl 342.8, C-H in Cc1ccccc1 374.7; ΔH 728.0 - 717.5 = 10.5 kJ/mol